## Bond lengths and angles (calculated, isolated molecules, atoms numbered as in the SMILES, hydrogens last)

### COC(=O)C/C=C\c1cccc(C2CC2)c1

| bond | length (Å) |
| --- | --- |
| C1-O2 | 1.433 |
| O2-C3 | 1.345 |
| C3=O4 | 1.204 |
| C3-C5 | 1.510 |
| C5-C6 | 1.497 |
| C6=C7 | 1.339 |
| C7-C8 | 1.473 |
| C8:C9 | 1.399 |
| C9:C10 | 1.388 |
| C10:C11 | 1.392 |
| C11:C12 | 1.394 |
| C12-C13 | 1.483 |
| C13-C14 | 1.511 |
| C14-C15 | 1.498 |
| C12:C16 | 1.395 |
| C16:C8 | 1.395 |
| C15-C13 | 1.508 |

| angle | value (degrees) |
| --- | --- |
| C1-O2-C3 | 114.4 |
| O2-C3-O4 | 123.4 |
| O2-C3-C5 | 110.4 |
| O4-C3-C5 | 126.2 |
| C3-C5-C6 | 114.1 |
| C5-C6-C7 | 125.5 |
| C6-C7-C8 | 126.0 |
| C7-C8-C9 | 120.2 |
| C7-C8-C16 | 121.0 |
| C9-C8-C16 | 118.8 |
| C8-C9-C10 | 120.1 |
| C9-C10-C11 | 120.4 |
| C10-C11-C12 | 120.6 |
| C11-C12-C13 | 120.1 |

### COC(=O)C/C=C/c1cccc(C=O)c1

| bond | length (Å) |
| --- | --- |
| C1-O2 | 1.433 |
| O2-C3 | 1.341 |
| C3=O4 | 1.204 |
| C3-C5 | 1.510 |
| C5-C6 | 1.493 |
| C6=C7 | 1.336 |
| C7-C8 | 1.468 |
| C8:C9 | 1.404 |
| C9:C10 | 1.386 |
| C10:C11 | 1.393 |
| C11:C12 | 1.390 |
| C12-C13 | 1.478 |
| C13=O14 | 1.210 |
| C12:C15 | 1.395 |
| C15:C8 | 1.392 |

| angle | value (degrees) |
| --- | --- |
| C1-O2-C3 | 114.5 |
| O2-C3-O4 | 123.7 |
| O2-C3-C5 | 110.8 |
| O4-C3-C5 | 125.5 |
| C3-C5-C6 | 112.4 |
| C5-C6-C7 | 123.1 |
| C6-C7-C8 | 125.9 |
| C7-C8-C9 | 122.6 |
| C7-C8-C15 | 119.0 |
| C9-C8-C15 | 118.3 |
| C8-C9-C10 | 121.0 |
| C9-C10-C11 | 120.0 |
| C10-C11-C12 | 119.6 |
| C11-C12-C13 | 119.4 |

### COC(=O)C/C=C/c1cccc(Cl)c1

| bond | length (Å) |
| --- | --- |
| C1-O2 | 1.433 |
| O2-C3 | 1.342 |
| C3=O4 | 1.204 |
| C3-C5 | 1.509 |
| C5-C6 | 1.493 |
| C6=C7 | 1.336 |
| C7-C8 | 1.469 |
| C8:C9 | 1.399 |
| C9:C10 | 1.387 |
| C10:C11 | 1.392 |
| C11:C12 | 1.386 |
| C12-Cl13 | 1.733 |
| C12:C14 | 1.388 |
| C14:C8 | 1.397 |

| angle | value (degrees) |
| --- | --- |
| C1-O2-C3 | 114.5 |
| O2-C3-O4 | 123.7 |
| O2-C3-C5 | 110.8 |
| O4-C3-C5 | 125.5 |
| C3-C5-C6 | 112.5 |
| C5-C6-C7 | 123.1 |
| C6-C7-C8 | 125.6 |
| C7-C8-C9 | 122.7 |
| C7-C8-C14 | 118.6 |
| C9-C8-C14 | 118.7 |
| C8-C9-C10 | 120.5 |
| C9-C10-C11 | 120.8 |
| C10-C11-C12 | 118.5 |
| C11-C12-Cl13 | 119.4 |

### COC(=O)C/C=C\c1cccc(N)c1

| bond | length (Å) |
| --- | --- |
| C1-O2 | 1.433 |
| O2-C3 | 1.341 |
| C3=O4 | 1.206 |
| C3-C5 | 1.509 |
| C5-C6 | 1.504 |
| C6=C7 | 1.340 |
| C7-C8 | 1.473 |
| C8:C9 | 1.399 |
| C9:C10 | 1.388 |
| C10:C11 | 1.389 |
| C11:C12 | 1.396 |
| C12-N13 | 1.396 |
| C12:C14 | 1.396 |
| C14:C8 | 1.395 |

| angle | value (degrees) |
| --- | --- |
| C1-O2-C3 | 114.5 |
| O2-C3-O4 | 123.3 |
| O2-C3-C5 | 111.3 |
| O4-C3-C5 | 125.4 |
| C3-C5-C6 | 111.2 |
| C5-C6-C7 | 126.2 |
| C6-C7-C8 | 127.6 |
| C7-C8-C9 | 119.0 |
| C7-C8-C14 | 121.7 |
| C9-C8-C14 | 119.2 |
| C8-C9-C10 | 119.8 |
| C9-C10-C11 | 120.8 |
| C10-C11-C12 | 119.9 |
| C11-C12-N13 | 120.9 |